**Electron affinities of radicals (calculated, isolated molecules, 298.15 K, machine-learned potential, ±0.6 kcal/mol)**

| radical | anion | electron affinity (kcal/mol) |
| --- | --- | --- |
| [NH]C(=O)CNC12CCCCC1CCC2Cl | [NH-]C(=O)CNC12CCCCC1CCC2Cl | 71.7 |
| NC(=O)[CH]NC12CCCCC1CCC2Cl | NC(=O)[CH-]NC12CCCCC1CCC2Cl | 26.0 |
| NC(=O)C[N]C12CCCCC1CCC2Cl | NC(=O)C[N-]C12CCCCC1CCC2Cl | 46.0 |